# Electron affinities of radicals, calculated (isolated molecules, 298.15 K, from a machine-learned potential, ±2 kJ/mol)

{"radical": "CC(C)(C)N1CCN([NH])CC1", "anion": "CC(C)(C)N1CCN([NH-])CC1", "electron_affinity_kj_per_mol": 18}